Conformers, computed (isolated molecules, atoms numbered as in the SMILES, hydrogens last, ±0.4 kJ/mol)

C=C[C@H]1C[C@H](C=O)CO1:

conformer: shape, ΔE (kJ/mol)
1: C1-C2-C3-C4 -120°; C4-C5-C6-O7 7°, 0.00
2: C1-C2-C3-C4 118°; C4-C5-C6-O7 8°, 0.64
3: C1-C2-C3-C4 -114°; C4-C5-C6-O7 -109°, 2.58
4: C1-C2-C3-C4 -118°; C4-C5-C6-O7 -116°, 2.93
5: C1-C2-C3-C4 7°; C4-C5-C6-O7 119°, 3.62

C=C[C@H]1C[C@@H](C=O)CO1:

1: C1-C2-C3-C4 120°; C4-C5-C6-O7 -4°, 0.00
2: C1-C2-C3-C4 -116°; C4-C5-C6-O7 -119°, 1.52
3: C1-C2-C3-C4 116°; C4-C5-C6-O7 133°, 2.40
4: C1-C2-C3-C4 -112°; C4-C5-C6-O7 147°, 3.35
5: C1-C2-C3-C4 -115°; C4-C5-C6-O7 113°, 6.66

C=C[C@H]1C[C@@H](CN)CO1:

1: C1-C2-C3-C4 122°; C4-C5-C6-N7 50°; C5-C6-N7-H19 55°, 0.00
2: C1-C2-C3-C4 119°; C4-C5-C6-N7 176°; C5-C6-N7-H19 66°, 2.17
3: C1-C2-C3-C4 -116°; C4-C5-C6-N7 176°; C5-C6-N7-H19 66°, 2.97
4: C1-C2-C3-C4 118°; C4-C5-C6-N7 -64°; C5-C6-N7-H19 177°, 3.07
5: C1-C2-C3-C4 -115°; C4-C5-C6-N7 -67°; C5-C6-N7-H19 68°, 3.10

C=C[C@H]1C[C@@H](CO)CO1:

1: C1-C2-C3-C4 117°; C4-C5-C6-O7 -64°; C5-C6-O7-H19 63°, 0.00
2: C1-C2-C3-C4 -128°; C4-C5-C6-O7 45°; C5-C6-O7-H19 47°, 0.26
3: C1-C2-C3-C4 117°; C4-C5-C6-O7 177°; C5-C6-O7-H19 -180°, 0.29
4: C1-C2-C3-C4 -115°; C4-C5-C6-O7 -64°; C5-C6-O7-H19 65°, 0.99
5: C1-C2-C3-C4 -115°; C4-C5-C6-O7 -66°; C5-C6-O7-H19 -179°, 1.70

C=C[C@H]1C[C@H](Cc2ccccc2)CO1:

1: C1-C2-C3-C4 -113°; C4-C5-C6-C7 65°; C5-C6-C7-C8 -101°, 0.00
2: C1-C2-C3-C4 -112°; C4-C5-C6-C7 -178°; C5-C6-C7-C8 -76°, 0.31
3: C1-C2-C3-C4 -118°; C4-C5-C6-C7 -177°; C5-C6-C7-C8 -78°, 0.97
4: C1-C2-C3-C4 118°; C4-C5-C6-C7 64°; C5-C6-C7-C8 -105°, 1.20
5: C1-C2-C3-C4 -116°; C4-C5-C6-C7 64°; C5-C6-C7-C8 -106°, 1.45

C=C[C@H]1C[C@@H](Cc2ccccc2)CO1:

1: C1-C2-C3-C4 118°; C4-C5-C6-C7 -66°; C5-C6-C7-C8 -79°, 0.00
2: C1-C2-C3-C4 117°; C4-C5-C6-C7 -64°; C5-C6-C7-C8 101°, 0.04
3: C1-C2-C3-C4 117°; C4-C5-C6-C7 178°; C5-C6-C7-C8 77°, 0.45
4: C1-C2-C3-C4 -116°; C4-C5-C6-C7 -66°; C5-C6-C7-C8 -77°, 0.60
5: C1-C2-C3-C4 -115°; C4-C5-C6-C7 179°; C5-C6-C7-C8 -100°, 1.14